## Computed conformers (gas phase, atoms numbered as in the SMILES, hydrogens last, ±0.4 kJ/mol)

### CC(=O)[C@@]1(O)CC[C@@H]2CN[C@](O)(S(N)(=O)=O)C[C@H]21

{"conformer": "1", "shape": "C1-C2-C4-O5 -177°; C2-C4-O5-H22 0°; N10-C11-O12-H31 -61°; N10-C11-S13-N14 -179°; C11-S13-N14-H32 -100°; C7 on C8 equatorial; O12 on C11 equatorial; S13 on C11 axial; C4 on C18 equatorial; hydrogen bond O5-H···O3 1.91 Å", "delta_e_kj_per_mol": 0.00}
{"conformer": "2", "shape": "C1-C2-C4-O5 -175°; C2-C4-O5-H22 -5°; N10-C11-O12-H31 33°; N10-C11-S13-N14 57°; C11-S13-N14-H32 94°; C7 on C8 equatorial; O12 on C11 equatorial; S13 on C11 axial; C4 on C18 equatorial; hydrogen bond O5-H···O3 1.92 Å", "delta_e_kj_per_mol": 6.25}
{"conformer": "3", "shape": "C1-C2-C4-O5 15°; C2-C4-O5-H22 -91°; N10-C11-O12-H31 -178°; N10-C11-S13-N14 53°; C11-S13-N14-H32 -59°; C7 on C8 equatorial; O12 on C11 equatorial; S13 on C11 axial; C4 on C18 equatorial", "delta_e_kj_per_mol": 6.51}
{"conformer": "4", "shape": "C1-C2-C4-O5 -175°; C2-C4-O5-H22 -5°; N10-C11-O12-H31 -72°; N10-C11-S13-N14 -41°; C11-S13-N14-H32 -135°; hydrogen bond O5-H···O3 1.92 Å; hydrogen bond O12-H···O15 2.09 Å", "delta_e_kj_per_mol": 14.87}
{"conformer": "5", "shape": "C1-C2-C4-O5 179°; C2-C4-O5-H22 3°; N10-C11-O12-H31 -55°; N10-C11-S13-N14 70°; C11-S13-N14-H32 133°; hydrogen bond O5-H···O3 1.92 Å", "delta_e_kj_per_mol": 15.59}

### C=C/C=C(\SC)C(=O)C(F)(F)F

{"conformer": "1", "shape": "C1-C2-C3-C4 -176°; C3-C4-S5-C6 -130°; C3-C4-C7-O8 -170°; C4-C7-C9-F10 54°", "delta_e_kj_per_mol": 0.00}
{"conformer": "2", "shape": "C1-C2-C3-C4 178°; C3-C4-S5-C6 110°; C3-C4-C7-O8 -27°; C4-C7-C9-F10 -167°", "delta_e_kj_per_mol": 7.11}
{"conformer": "3", "shape": "C1-C2-C3-C4 177°; C3-C4-S5-C6 -83°; C3-C4-C7-O8 -3°; C4-C7-C9-F10 -58°", "delta_e_kj_per_mol": 7.81}

19
C=C/C=C(\SC)C(=O)C(F)(F)F conformer 1, 0.00 kJ/mol
C -2.571 1.181 -1.904
C -1.694 1.199 -0.890
C -0.891 0.043 -0.563
C -0.037 -0.058 0.486
S 0.068 1.210 1.703
C 1.849 1.492 1.795
C 0.734 -1.295 0.738
O 1.368 -1.502 1.743
C 0.760 -2.399 -0.355
F 1.150 -1.907 -1.535
F -0.454 -2.942 -0.520
F 1.594 -3.365 -0.019
H -2.719 0.291 -2.501
H -3.158 2.052 -2.152
H -1.559 2.091 -0.293
H -1.012 -0.809 -1.220
H 1.972 2.332 2.475
H 2.242 1.764 0.819
H 2.359 0.622 2.193

19
C=C/C=C(\SC)C(=O)C(F)(F)F conformer 2, 7.11 kJ/mol
C -0.488 3.398 1.160
C -0.009 2.150 1.061
C -0.367 1.290 -0.044
C 0.088 0.036 -0.263
S 1.293 -0.734 0.769
C 0.259 -1.984 1.569
C -0.427 -0.639 -1.486
O -1.497 -0.387 -1.983
C 0.473 -1.684 -2.197
F -0.018 -1.976 -3.389
F 0.540 -2.820 -1.494
F 1.709 -1.217 -2.361
H -1.154 3.802 0.409
H -0.226 4.036 1.990
H 0.661 1.753 1.811
H -1.062 1.691 -0.775
H -0.158 -2.671 0.838
H 0.916 -2.535 2.239
H -0.532 -1.511 2.144

19
C=C/C=C(\SC)C(=O)C(F)(F)F conformer 3, 7.81 kJ/mol
C -1.474 2.505 -1.904
C -1.010 1.298 -1.548
C 0.040 1.156 -0.569
C 0.544 -0.011 -0.104
S -0.042 -1.583 -0.667
C -1.503 -1.756 0.384
C 1.635 0.104 0.905
O 2.099 1.157 1.267
C 2.212 -1.187 1.539
F 1.249 -1.888 2.148
F 3.126 -0.886 2.445
F 2.784 -1.963 0.619
H -2.257 2.613 -2.639
H -1.073 3.407 -1.463
H -1.409 0.397 -1.995
H 0.464 2.067 -0.159
H -1.218 -1.785 1.431
H -1.965 -2.701 0.109
H -2.203 -0.944 0.202

### C[Si](C)(C)/C=C(\O)CCl

{"conformer": "1", "shape": "C1-Si2-C5-C6 -180°; C5-C6-O7-H20 159°; C5-C6-C8-Cl9 -133°", "delta_e_kj_per_mol": 0.00}
{"conformer": "2", "shape": "C1-Si2-C5-C6 -123°; C5-C6-O7-H20 4°; C5-C6-C8-Cl9 -111°", "delta_e_kj_per_mol": 4.64}
{"conformer": "3", "shape": "C1-Si2-C5-C6 179°; C5-C6-O7-H20 0°; C5-C6-C8-Cl9 0°", "delta_e_kj_per_mol": 8.30}

### COC(=O)[C@@H]1C(=O)OC[C@@H]1CF

{"conformer": "1", "shape": "C1-O2-C3-O4 -2°; O2-C3-C5-C6 -109°; C9-C10-C11-F12 -179°", "delta_e_kj_per_mol": 0.00}
{"conformer": "2", "shape": "C1-O2-C3-O4 -3°; O2-C3-C5-C6 -101°; C9-C10-C11-F12 61°", "delta_e_kj_per_mol": 0.34}
{"conformer": "3", "shape": "C1-O2-C3-O4 -3°; O2-C3-C5-C6 31°; C9-C10-C11-F12 -52°", "delta_e_kj_per_mol": 2.33}
{"conformer": "4", "shape": "C1-O2-C3-O4 4°; O2-C3-C5-C6 -156°; C9-C10-C11-F12 -54°", "delta_e_kj_per_mol": 3.93}

### COC(=O)[C@@H]1C(=O)OC[C@H]1CF

{"conformer": "1", "shape": "C1-O2-C3-O4 -4°; O2-C3-C5-C6 -85°; C9-C10-C11-F12 61°", "delta_e_kj_per_mol": 0.00}
{"conformer": "2", "shape": "C1-O2-C3-O4 -3°; O2-C3-C5-C6 -92°; C9-C10-C11-F12 174°", "delta_e_kj_per_mol": 2.98}
{"conformer": "3", "shape": "C1-O2-C3-O4 -3°; O2-C3-C5-C6 -92°; C9-C10-C11-F12 -64°", "delta_e_kj_per_mol": 3.13}
{"conformer": "4", "shape": "C1-O2-C3-O4 2°; O2-C3-C5-C6 50°; C9-C10-C11-F12 -64°", "delta_e_kj_per_mol": 6.35}

### COC(=O)N1CS[C@@](Br)(C#N)C[C@@H]1[Si](C)(C)C

{"conformer": "1", "shape": "C1-O2-C3-O4 -4°; O2-C3-N5-C6 -171°; C12-C13-Si14-C15 -67°", "delta_e_kj_per_mol": 0.00}
{"conformer": "2", "shape": "C1-O2-C3-O4 1°; O2-C3-N5-C6 12°; C12-C13-Si14-C15 54°", "delta_e_kj_per_mol": 1.33}
{"conformer": "3", "shape": "C1-O2-C3-O4 -1°; O2-C3-N5-C6 -176°; C12-C13-Si14-C15 -119°", "delta_e_kj_per_mol": 7.34}